Computed effects of one substituent (gas phase, 298.15 K, machine-learned potential, ±0.5 kcal/mol)

Addition of bromine to the C=C bond with BrBr:

| substituent | molecule | product | reaction enthalpy (kcal/mol) |
| --- | --- | --- | --- |
| 4-methylphenyl | C=CC(NC(C)=O)OC(=O)Cc1ccc(C)cc1 | CC(=O)NC(OC(=O)Cc1ccc(C)cc1)C(Br)CBr | -29.6 |
| 2-furyl | C=CC(NC(C)=O)OC(=O)Cc1ccco1 | CC(=O)NC(OC(=O)Cc1ccco1)C(Br)CBr | -29.6 |
| H | C=CC(NC(C)=O)OC(C)=O | CC(=O)NC(OC(C)=O)C(Br)CBr | -29.4 |
| propynyl | C=CC(NC(C)=O)OC(=O)CC#CC | CC#CCC(=O)OC(NC(C)=O)C(Br)CBr | -29.1 |
| trifluoromethoxy | C=CC(NC(C)=O)OC(=O)COC(F)(F)F | CC(=O)NC(OC(=O)COC(F)(F)F)C(Br)CBr | -28.2 |

Deprotonation enthalpy:

| substituent | molecule | product | deprotonation enthalpy (kcal/mol) |
| --- | --- | --- | --- |
| phenyl | O=NOCC(=O)Cc1ccccc1 | O=NOCC(=O)[CH-]c1ccccc1 | 347.5 |
| bromo | O=NOCC(=O)CBr | O=NOCC(=O)[CH-]Br | 347.9 |
| fluoro | O=NOCC(=O)CF | O=NOCC(=O)[CH-]F | 352.7 |
| amino | NCC(=O)CON=O | N[CH-]C(=O)CON=O | 353.4 |
| dimethylamino | CN(C)CC(=O)CON=O | CN(C)[CH-]C(=O)CON=O | 354.7 |

Proton affinity:

| substituent | molecule | product | proton affinity (kcal/mol) |
| --- | --- | --- | --- |
| fluoro | CC(=O)Oc1ccc(F)nn1 | CC(=O)Oc1ccc(F)[nH+]n1 | 210.5 |
| bromo | CC(=O)Oc1ccc(Br)nn1 | CC(=O)Oc1ccc(Br)[nH+]n1 | 216.0 |
| methoxy | COc1ccc(OC(C)=O)nn1 | COc1ccc(OC(C)=O)n[nH+]1 | 221.3 |
| hydroxymethyl | CC(=O)Oc1ccc(CO)nn1 | CC(=O)Oc1ccc(CO)[nH+]n1 | 225.6 |
| isopropyl | CC(=O)Oc1ccc(C(C)C)nn1 | CC(=O)Oc1ccc(C(C)C)[nH+]n1 | 227.2 |